# Calculated electron affinities of radicals (gas phase, 298.15 K, machine-learned potential, ±2 kJ/mol)

radical	anion	electron affinity (kJ/mol)
[CH2]S(=O)(=O)c1ccnc(C(F)(F)F)c1	[CH2-]S(=O)(=O)c1ccnc(C(F)(F)F)c1	288.4
C=Cc1cc2ccc(C([NH])=O)cc2o1	C=Cc1cc2ccc(C([NH-])=O)cc2o1	298.8
CN(C)CC(=O)N(C)[CH]C(=O)O	CN(C)CC(=O)N(C)[CH-]C(=O)O	184.0
CN(C)CC(=O)N(C)CC([O])=O	CN(C)CC(=O)N(C)CC(=O)[O-]	370.4
O=C([N]CF)NCCc1ccccc1	O=C([N-]CF)NCCc1ccccc1	280.3
O=C([N]CCc1ccccc1)NCF	O=C([N-]CCc1ccccc1)NCF	286.4